**Computed tautomers (gas phase, 298.15 K, machine-learned potential, ±0.02 eV)**

tautomer A,tautomer B,ΔH (A to B) (eV),ΔG (A to B) (eV),B at equilibrium (%)
C=CCC(O)(CC(N)=O)OC,C=CCC(O)(C=C(N)O)OC,1.022,1.017,<1
C=CCC(O)(CC(N)=O)OC,C=CCC(O)(CC(=N)O)OC,0.632,0.637,<1